Electron affinities of radicals, calculated (gas phase, 298.15 K, ±2 kJ/mol)

| radical | anion | electron affinity (kJ/mol) |
| --- | --- | --- |
| O=C([CH]CO)NC[N+](=O)[O-] | O=C([CH-]CO)NC[N+](=O)[O-] | 229.7 |
| O=C(CCO)[N]C[N+](=O)[O-] | O=C(CCO)[N-]C[N+](=O)[O-] | 372.9 |